# Enthalpies of isomers of C7H10F2 (computed, isolated molecules, 298.15 K, machine-learned potential, ±0.19 kcal/mol)

isomer: ΔH relative to the lowest isomer listed (kcal/mol)
C=CC[C@@H]1C[C@H]1C(F)F: 0.0
C=CC[C@@H]1C[C@@H]1C(F)F: 1.4